Bond dissociation enthalpies, calculated (isolated molecules, 298.15 K, some bonds left out, machine-learned potential, ±0.5 kcal/mol):

C=CCCC(C)O

bond: radicals formed; bond dissociation enthalpy (kcal/mol)
- C-H: [CH]=CCCC(C)O + [H] (hydrogen atom); 111.2
- C-H: C=[C]CCC(C)O + [H] (hydrogen atom); 107.7
- O-H: C=CCCC(C)[O] + [H] (hydrogen atom); 105.7
- C-H: [CH2]C(O)CCC=C + [H] (hydrogen atom); 102.4
- C-C: [CH]=C (vinyl radical) + [CH2]CC(C)O; 99.8
- C-H: C=CC[CH]C(C)O + [H] (hydrogen atom); 99.6
- C-O: C=CCC[CH]C + [OH] (hydroxyl radical); 95.8
- C-H: C=CCC[C](C)O + [H] (hydrogen atom); 94.4
- C-C: [CH2]CC=C + C[CH]O; 86.7
- C-C: C=CCC[CH]O + [CH3] (methyl radical); 86.5
- C-H: C=C[CH]CC(C)O + [H] (hydrogen atom); 84.1
- C-C: [CH2]C=C (allyl radical) + [CH2]C(C)O; 75.5

C=CCCC(C)OO

- C-H: [CH]=CCCC(C)OO + [H] (hydrogen atom); 111.3
- C-H: C=[C]CCC(C)OO + [H] (hydrogen atom); 107.6
- C-H: [CH2]C(CCC=C)OO + [H] (hydrogen atom); 102.5
- C-C: [CH]=C (vinyl radical) + [CH2]CC(C)OO; 100.4
- C-H: C=CC[CH]C(C)OO + [H] (hydrogen atom); 99.6
- C-H: C=C[CH]CC(C)OO + [H] (hydrogen atom); 85.5
- O-H: C=CCCC(C)O[O] + [H] (hydrogen atom); 84.4
- C-C: [CH2]C=C (allyl radical) + [CH2]C(C)OO; 75.6
- C-O: C=CCC[CH]C + [O]O; 71.4
- O-O: C=CCCC(C)[O] + [OH] (hydroxyl radical); 44.5

C=CCCC(C)OS(=O)(=O)O

- C-H: [CH]=CCCC(C)OS(=O)(=O)O + [H] (hydrogen atom); 110.3
- O-H: C=CCCC(C)OS([O])(=O)=O + [H] (hydrogen atom); 108.7
- C-H: C=[C]CCC(C)OS(=O)(=O)O + [H] (hydrogen atom); 107.9
- C-H: [CH2]C(CCC=C)OS(=O)(=O)O + [H] (hydrogen atom); 103.3
- C-C: [CH]=C (vinyl radical) + [CH2]CC(C)OS(=O)(=O)O; 100.8
- C-H: C=CC[CH]C(C)OS(=O)(=O)O + [H] (hydrogen atom); 100.4
- C-H: C=CCC[C](C)OS(=O)(=O)O + [H] (hydrogen atom); 99.6
- C-O: C=CCC[CH]C + [O]S(=O)(=O)O; 92.8
- C-C: C=CCC[CH]OS(=O)(=O)O + [CH3] (methyl radical); 92.4
- O-S: C=CCCC(C)O[S](=O)=O + [OH] (hydroxyl radical); 92.1
- C-C: [CH2]CC=C + C[CH]OS(=O)(=O)O; 91.5
- O-S: C=CCCC(C)[O] + O=[S](=O)O; 86.0
- C-H: C=C[CH]CC(C)OS(=O)(=O)O + [H] (hydrogen atom); 84.8
- C-C: [CH2]C=C (allyl radical) + [CH2]C(C)OS(=O)(=O)O; 76.4

C=CCCC(C)P(C)(C)=O

- C-H: [CH]=CCCC(C)P(C)(C)=O + [H] (hydrogen atom); 111.0
- C-H: C=[C]CCC(C)P(C)(C)=O + [H] (hydrogen atom); 108.1
- C-H: [CH2]P(C)(=O)C(C)CCC=C + [H] (hydrogen atom); 102.7
- C-C: [CH]=C (vinyl radical) + [CH2]CC(C)P(C)(C)=O; 100.8
- C-H: [CH2]C(CCC=C)P(C)(C)=O + [H] (hydrogen atom); 99.5
- C-H: C=CC[CH]C(C)P(C)(C)=O + [H] (hydrogen atom); 96.9
- C-H: C=CCC[C](C)P(C)(C)=O + [H] (hydrogen atom); 93.6
- C-C: C=CCC[CH]P(C)(C)=O + [CH3] (methyl radical); 86.6
- C-C: [CH2]CC=C + C[CH]P(C)(C)=O; 86.2
- C-P: C=CCCC(C)[P](C)=O + [CH3] (methyl radical); 85.9
- C-H: C=C[CH]CC(C)P(C)(C)=O + [H] (hydrogen atom); 85.1
- C-P: C=CCC[CH]C + C[P](C)=O; 82.4
- C-C: [CH2]C=C (allyl radical) + [CH2]C(C)P(C)(C)=O; 73.7

C=CCCC(C)S

- C-H: [CH]=CCCC(C)S + [H] (hydrogen atom); 111.0
- C-H: C=[C]CCC(C)S + [H] (hydrogen atom); 107.5
- C-H: [CH2]C(S)CCC=C + [H] (hydrogen atom); 101.2
- C-C: [CH]=C (vinyl radical) + [CH2]CC(C)S; 100.7
- C-H: C=CC[CH]C(C)S + [H] (hydrogen atom); 98.0
- C-H: C=CCC[C](C)S + [H] (hydrogen atom); 93.4
- S-H: C=CCCC(C)[S] + [H] (hydrogen atom); 87.6
- C-H: C=C[CH]CC(C)S + [H] (hydrogen atom); 85.1
- C-C: C=CCC[CH]S + [CH3] (methyl radical); 84.5
- C-C: [CH2]CC=C + C[CH]S; 84.0
- C-S: C=CCC[CH]C + [SH] (sulfanyl radical); 74.4
- C-C: [CH2]C=C (allyl radical) + [CH2]C(C)S; 74.2

C=CCCC(C)SC

- C-H: [CH]=CCCC(C)SC + [H] (hydrogen atom); 111.4
- C-H: C=[C]CCC(C)SC + [H] (hydrogen atom); 107.5
- C-C: [CH]=C (vinyl radical) + [CH2]CC(C)SC; 100.7
- C-H: [CH2]C(CCC=C)SC + [H] (hydrogen atom); 100.6
- C-H: C=CC[CH]C(C)SC + [H] (hydrogen atom); 98.0
- C-H: [CH2]SC(C)CCC=C + [H] (hydrogen atom); 93.2
- C-H: C=CCC[C](C)SC + [H] (hydrogen atom); 92.7
- C-H: C=C[CH]CC(C)SC + [H] (hydrogen atom); 85.3
- C-C: C=CCC[CH]SC + [CH3] (methyl radical); 82.7
- C-C: [CH2]CC=C + C[CH]SC; 82.5
- C-C: [CH2]C=C (allyl radical) + [CH2]C(C)SC; 73.9
- C-S: C=CCCC(C)[S] + [CH3] (methyl radical); 73.5
- C-S: C=CCC[CH]C + C[S]; 72.1

C=CCCC(C)c1ccccc1

- C-H: C=CCCC(C)c1cc[c]cc1 + [H] (hydrogen atom); 112.8
- C-H: C=CCCC(C)c1c[c]ccc1 + [H] (hydrogen atom); 112.3
- C-H: C=CCCC(C)c1[c]cccc1 + [H] (hydrogen atom); 111.9
- C-H: [CH]=CCCC(C)c1ccccc1 + [H] (hydrogen atom); 111.4
- C-H: C=[C]CCC(C)c1ccccc1 + [H] (hydrogen atom); 107.5
- C-C: C=CCC[CH]C + [c]1ccccc1 (phenyl radical); 101.9
- C-H: [CH2]C(CCC=C)c1ccccc1 + [H] (hydrogen atom); 101.5
- C-C: [CH]=C (vinyl radical) + [CH2]CC(C)c1ccccc1; 101.0
- C-H: C=CC[CH]C(C)c1ccccc1 + [H] (hydrogen atom); 99.5
- C-H: C=CCC[C](C)c1ccccc1 + [H] (hydrogen atom); 87.8
- C-H: C=C[CH]CC(C)c1ccccc1 + [H] (hydrogen atom); 85.9
- C-C: C=CCC[CH]c1ccccc1 + [CH3] (methyl radical); 77.9
- C-C: [CH2]CC=C + C[CH]c1ccccc1; 77.4
- C-C: [CH2]C=C (allyl radical) + [CH2]C(C)c1ccccc1; 75.8

CC(=O)C(C)CCC#N

- C-C: [CH2]CC(C)C(C)=O + [C]#N; 122.6
- C-H: [CH2]C(CCC#N)C(C)=O + [H] (hydrogen atom); 101.4
- C-H: CC(=O)C(C)[CH]CC#N + [H] (hydrogen atom); 101.2
- C-H: [CH2]C(=O)C(C)CCC#N + [H] (hydrogen atom); 96.1
- C-H: CC(=O)C(C)C[CH]C#N + [H] (hydrogen atom); 92.8
- C-H: C[C](CCC#N)C(C)=O + [H] (hydrogen atom); 88.9
- C-C: [CH3] (methyl radical) + CC([C]=O)CCC#N; 85.4
- C-C: [CH2]C(C)C(C)=O + [CH2]C#N; 85.4
- C-C: C[C]=O (acetyl radical) + C[CH]CCC#N; 83.0
- C-C: C[CH]C(C)=O + [CH2]CC#N; 82.3
- C-C: CC(=O)[CH]CCC#N + [CH3] (methyl radical); 82.1